**Bond dissociation enthalpies of C=CCCc1cccc(C=O)c1, computed (isolated molecules, 298.15 K, machine-learned potential, ±0.5 kcal/mol)**

bond: radicals formed | bond dissociation enthalpy (kcal/mol)
C-C: [CH]=C + [CH2]Cc1cccc(C=O)c1 | 100.9
C-C: [CH2]C=C + [CH2]c1cccc(C=O)c1 | 63.1
C-C: [CH2]CC=C + O=Cc1c[c]ccc1 | 103.5
C-C: C=CCCc1c[c]ccc1 + [CH]=O | 99.2
C-H: [CH]=CCCc1cccc(C=O)c1 + [H] | 111.2
C-H: C=[C]CCc1cccc(C=O)c1 + [H] | 107.8
C-H: C=C[CH]Cc1cccc(C=O)c1 + [H] | 85.9
C-H: C=CC[CH]c1cccc(C=O)c1 + [H] | 88.4
C-H: C=CCCc1[c]ccc(C=O)c1 + [H] | 112.6
C-H: C=CCCc1c[c]cc(C=O)c1 + [H] | 112.9
C-H: C=CCCc1cc[c]c(C=O)c1 + [H] | 113.6
C-H: C=CCCc1cccc([C]=O)c1 + [H] | 90.9
C-H: C=CCCc1[c]c(C=O)ccc1 + [H] | 113.3